Computed effects of one substituent (gas phase, 298.15 K, machine-learned potential, ±0.02 eV)

**Bond dissociation enthalpy**

substituent	molecule	product	bond dissociation enthalpy (eV)
vinyl	C=CCN(C)C(=O)CC(=O)OC	[CH2]C=C + C[N]C(=O)CC(=O)OC	3.319
ethynyl	C#CCN(C)C(=O)CC(=O)OC	C#C[CH2] + C[N]C(=O)CC(=O)OC	3.356
phenyl	COC(=O)CC(=O)N(C)Cc1ccccc1	C[N]C(=O)CC(=O)OC + [CH2]c1ccccc1	3.448
cyano	COC(=O)CC(=O)N(C)CC#N	C[N]C(=O)CC(=O)OC + [CH2]C#N	3.506
formyl	COC(=O)CC(=O)N(C)CC=O	C[N]C(=O)CC(=O)OC + [CH2]C=O	3.614
methylthio	COC(=O)CC(=O)N(C)CSC	C[N]C(=O)CC(=O)OC + [CH2]SC	3.695
dimethylamino	COC(=O)CC(=O)N(C)CN(C)C	C[N]C(=O)CC(=O)OC + [CH2]N(C)C	3.701
acetyl	COC(=O)CC(=O)N(C)CC(C)=O	C[N]C(=O)CC(=O)OC + [CH2]C(C)=O	3.712
mercapto	COC(=O)CC(=O)N(C)CS	C[N]C(=O)CC(=O)OC + [CH2]S	3.713
methoxycarbonyl	COC(=O)CC(=O)N(C)CC(=O)OC	C[N]C(=O)CC(=O)OC + [CH2]C(=O)OC	3.735
carboxy	COC(=O)CC(=O)N(C)CC(=O)O	C[N]C(=O)CC(=O)OC + [CH2]C(=O)O	3.748
amino	COC(=O)CC(=O)N(C)CN	C[N]C(=O)CC(=O)OC + [CH2]N	3.812
cyclopropyl	COC(=O)CC(=O)N(C)CC1CC1	C[N]C(=O)CC(=O)OC + [CH2]C1CC1	3.829
acetamido	COC(=O)CC(=O)N(C)CNC(C)=O	C[N]C(=O)CC(=O)OC + [CH2]NC(C)=O	3.866
H	COC(=O)CC(=O)N(C)C	C[N]C(=O)CC(=O)OC + [CH3]	3.881
carbamoyl	COC(=O)CC(=O)N(C)CC(N)=O	C[N]C(=O)CC(=O)OC + [CH2]C(N)=O	3.919
methyl	CCN(C)C(=O)CC(=O)OC	[CH2]C + C[N]C(=O)CC(=O)OC	3.922
ethyl	CCCN(C)C(=O)CC(=O)OC	[CH2]CC + C[N]C(=O)CC(=O)OC	3.941
chloro	COC(=O)CC(=O)N(C)CCl	C[N]C(=O)CC(=O)OC + [CH2]Cl	3.941
tert-butyl	COC(=O)CC(=O)N(C)CC(C)(C)C	C[N]C(=O)CC(=O)OC + [CH2]C(C)(C)C	3.943
carboxymethyl	COC(=O)CC(=O)N(C)CCC(=O)O	C[N]C(=O)CC(=O)OC + [CH2]CC(=O)O	3.948
trifluoromethyl	COC(=O)CC(=O)N(C)CC(F)(F)F	C[N]C(=O)CC(=O)OC + [CH2]C(F)(F)F	3.950
methoxy	COCN(C)C(=O)CC(=O)OC	[CH2]OC + C[N]C(=O)CC(=O)OC	3.954
isopropyl	COC(=O)CC(=O)N(C)CC(C)C	C[N]C(=O)CC(=O)OC + [CH2]C(C)C	3.982
bromo	COC(=O)CC(=O)N(C)CBr	C[N]C(=O)CC(=O)OC + [CH2]Br	4.002
nitro	COC(=O)CC(=O)N(C)C[N+](=O)[O-]	C[N]C(=O)CC(=O)OC + [CH2][N+](=O)[O-]	4.007
aminomethyl	COC(=O)CC(=O)N(C)CCN	C[N]C(=O)CC(=O)OC + [CH2]CN	4.036
hydroxymethyl	COC(=O)CC(=O)N(C)CCO	C[N]C(=O)CC(=O)OC + [CH2]CO	4.039
benzyl	COC(=O)CC(=O)N(C)CCc1ccccc1	C[N]C(=O)CC(=O)OC + [CH2]Cc1ccccc1	4.045
acetoxy	COC(=O)CC(=O)N(C)COC(C)=O	C[N]C(=O)CC(=O)OC + [CH2]OC(C)=O	4.073
hydroxy	COC(=O)CC(=O)N(C)CO	C[N]C(=O)CC(=O)OC + [CH2]O	4.103
methylsulfonyl	COC(=O)CC(=O)N(C)CS(C)(=O)=O	C[N]C(=O)CC(=O)OC + [CH2]S(C)(=O)=O	4.140
fluoro	COC(=O)CC(=O)N(C)CF	C[N]C(=O)CC(=O)OC + [CH2]F	4.166

substituent	molecule	product	bond dissociation enthalpy (eV)
formyl	N#CC(N)(C=O)CCF	[C]#N + N[C](C=O)CCF	3.856
difluoromethyl	N#CC(N)(CCF)C(F)F	[C]#N + N[C](CCF)C(F)F	4.661
methoxy	COC(N)(C#N)CCF	CO[C](N)CCF + [C]#N	4.786
H	N#CC(N)CCF	[C]#N + N[CH]CCF	4.830
isopropyl	CC(C)C(N)(C#N)CCF	CC(C)[C](N)CCF + [C]#N	4.850
hydroxymethyl	N#CC(N)(CO)CCF	[C]#N + N[C](CO)CCF	4.851

**Deprotonation enthalpy**

substituent	molecule	product	deprotonation enthalpy (eV)
nitro	CC1CCN([N+](=O)[O-])C(=O)C1	CC1[CH-]C(=O)N([N+](=O)[O-])CC1	15.390
cyano	CC1CCN(C#N)C(=O)C1	CC1[CH-]C(=O)N(C#N)CC1	15.407
methylsulfonyl	CC1CCN(S(C)(=O)=O)C(=O)C1	CC1[CH-]C(=O)N(S(C)(=O)=O)CC1	15.437
formyl	CC1CCN(C=O)C(=O)C1	CC1[CH-]C(=O)N(C=O)CC1	15.444
carbamoyl	CC1CCN(C(N)=O)C(=O)C1	CC1[CH-]C(=O)N(C(N)=O)CC1	15.499
acetyl	CC(=O)N1CCC(C)CC1=O	CC(=O)N1CCC(C)[CH-]C1=O	15.551
trifluoromethyl	CC1CCN(C(F)(F)F)C(=O)C1	CC1[CH-]C(=O)N(C(F)(F)F)CC1	15.682
acetoxy	CC(=O)ON1CCC(C)CC1=O	CC(=O)ON1CCC(C)[CH-]C1=O	15.699
acetamido	CC(=O)NN1CCC(C)CC1=O	CC(=O)NN1CCC(C)[CH-]C1=O	15.753
methoxycarbonyl	COC(=O)N1CCC(C)CC1=O	COC(=O)N1CCC(C)[CH-]C1=O	15.778
fluoro	CC1CCN(F)C(=O)C1	CC1[CH-]C(=O)N(F)CC1	15.806
bromo	CC1CCN(Br)C(=O)C1	CC1[CH-]C(=O)N(Br)CC1	15.827
ethynyl	C#CN1CCC(C)CC1=O	C#CN1CCC(C)[CH-]C1=O	15.834
chloro	CC1CCN(Cl)C(=O)C1	CC1[CH-]C(=O)N(Cl)CC1	15.845
hydroxy	CC1CCN(O)C(=O)C1	CC1[CH-]C(=O)N(O)CC1	15.851
vinyl	C=CN1CCC(C)CC1=O	C=CN1CCC(C)[CH-]C1=O	15.888
phenyl	CC1CCN(c2ccccc2)C(=O)C1	CC1[CH-]C(=O)N(c2ccccc2)CC1	15.905
hydroxymethyl	CC1CCN(CO)C(=O)C1	CC1[CH-]C(=O)N(CO)CC1	15.939
methylthio	CSN1CCC(C)CC1=O	CSN1CCC(C)[CH-]C1=O	15.973
methoxy	CON1CCC(C)CC1=O	CON1CCC(C)[CH-]C1=O	16.025
aminomethyl	CC1CCN(CN)C(=O)C1	CC1[CH-]C(=O)N(CN)CC1	16.100
benzyl	CC1CCN(Cc2ccccc2)C(=O)C1	CC1[CH-]C(=O)N(Cc2ccccc2)CC1	16.118
amino	CC1CCN(N)C(=O)C1	CC1[CH-]C(=O)N(N)CC1	16.129
dimethylamino	CC1CCN(N(C)C)C(=O)C1	CC1[CH-]C(=O)N(N(C)C)CC1	16.148
cyclopropyl	CC1CCN(C2CC2)C(=O)C1	CC1[CH-]C(=O)N(C2CC2)CC1	16.217
tert-butyl	CC1CCN(C(C)(C)C)C(=O)C1	CC1[CH-]C(=O)N(C(C)(C)C)CC1	16.217
isopropyl	CC1CCN(C(C)C)C(=O)C1	CC1[CH-]C(=O)N(C(C)C)CC1	16.263
methyl	CC1CCN(C)C(=O)C1	CC1[CH-]C(=O)N(C)CC1	16.282
H	CC1CCNC(=O)C1	CC1[CH-]C(=O)NCC1	16.285
ethyl	CCN1CCC(C)CC1=O	CCN1CCC(C)[CH-]C1=O	16.289